**Computed reaction enthalpies from bond strengths (gas phase, 298.15 K, bond dissociation enthalpies in kcal/mol, machine-learned potential, ±0.4 kcal/mol)**

CC(O)(O)Br + hydrogen sulfide (S) -> CC(O)(O)S + hydrogen bromide (Br)
Broken: C-Br in CC(O)(O)Br 68.9, S-H in hydrogen sulfide (S) 90.9
Formed: C-S in CC(O)(O)S 71.5, Br-H in hydrogen bromide (Br) 87.2
ΔH = 159.8 - 158.7 = 1.1 kcal/mol